**Calculated electron affinities of radicals (gas phase, 298.15 K, ±2 kJ/mol)**

radical: anion | electron affinity (kJ/mol)
- [CH2]C(=O)c1cc2cccc(Cl)c2[nH]1: [CH2-]C(=O)c1cc2cccc(Cl)c2[nH]1 | 236
- CC(=O)C1=Cc2cccc(Cl)c2[N]1: CC(=O)c1cc2cccc(Cl)c2[n-]1 | 303